# Calculated enthalpies of isomers of C15H18O (isolated molecules, 298.15 K, ±1.1 kJ/mol)

isomer,ΔH relative to the lowest isomer listed (kJ/mol)
C#CC[C@H]1CC[C@@H](c2ccc(OC)cc2)C1,0
C#CC[C@H]1CC[C@H](c2ccc(OC)cc2)C1,1